Enthalpies of homolysis, computed (gas phase, 298.15 K, machine-learned potential, ±0.02 eV)

**N#Cc1cccc(C(=O)CS)c1**

bond	radicals formed	enthalpy of homolysis (eV)
C-S	[CH2]C(=O)c1cccc(C#N)c1 + [SH]	2.940
C-C	N#Cc1cccc([C]=O)c1 + [CH2]S	3.367
C-H	N#Cc1cccc(C(=O)[CH]S)c1 + [H]	3.638
S-H	N#Cc1cccc(C(=O)C[S])c1 + [H]	3.801
C-C	N#Cc1c[c]ccc1 + O=[C]CS	4.228
C-H	N#Cc1cc[c]c(C(=O)CS)c1 + [H]	4.865
C-H	N#Cc1[c]c(C(=O)CS)ccc1 + [H]	4.912
C-H	N#Cc1c[c]cc(C(=O)CS)c1 + [H]	4.923
C-H	N#Cc1[c]ccc(C(=O)CS)c1 + [H]	4.976
C-C	[C]#N + O=C(CS)c1c[c]ccc1	5.758

**N#Cc1cccc(C(=O)C[N+](=O)[O-])c1**

bond	radicals formed	enthalpy of homolysis (eV)
C-N	[CH2]C(=O)c1cccc(C#N)c1 + O=[N+][O-]	2.157
C-C	N#Cc1cccc([C]=O)c1 + [CH2][N+](=O)[O-]	3.453
C-H	N#Cc1cccc(C(=O)[CH][N+](=O)[O-])c1 + [H]	4.205
C-C	N#Cc1c[c]ccc1 + O=[C]C[N+](=O)[O-]	4.245
C-H	N#Cc1cc[c]c(C(=O)C[N+](=O)[O-])c1 + [H]	4.886
C-H	N#Cc1[c]c(C(=O)C[N+](=O)[O-])ccc1 + [H]	4.924
C-H	N#Cc1c[c]cc(C(=O)C[N+](=O)[O-])c1 + [H]	4.938
C-H	N#Cc1[c]ccc(C(=O)C[N+](=O)[O-])c1 + [H]	4.986
C-C	[C]#N + O=C(C[N+](=O)[O-])c1c[c]ccc1	5.726

**NC(=O)CC(=O)c1cccc(C(=O)O)c1**

bond	radicals formed	enthalpy of homolysis (eV)
C-C	[CH2]C(N)=O + O=[C]c1cccc(C(=O)O)c1	3.546
C-C	N[C]=O + [CH2]C(=O)c1cccc(C(=O)O)c1	3.556
C-H	NC(=O)[CH]C(=O)c1cccc(C(=O)O)c1 + [H]	3.955
C-C	NC(=O)C[C]=O + O=C(O)c1c[c]ccc1	4.295
C-N	[NH2] + O=[C]CC(=O)c1cccc(C(=O)O)c1	4.379
C-C	NC(=O)CC(=O)c1c[c]ccc1 + O=[C]O	4.610
C-O	NC(=O)CC(=O)c1cccc([C]=O)c1 + [OH]	4.764
O-H	NC(=O)CC(=O)c1cccc(C([O])=O)c1 + [H]	4.771
C-H	NC(=O)CC(=O)c1[c]ccc(C(=O)O)c1 + [H]	4.875
C-H	NC(=O)CC(=O)c1[c]c(C(=O)O)ccc1 + [H]	4.904
C-H	NC(=O)CC(=O)c1c[c]cc(C(=O)O)c1 + [H]	4.917
N-H	[NH]C(=O)CC(=O)c1cccc(C(=O)O)c1 + [H]	4.930
C-H	NC(=O)CC(=O)c1cc[c]c(C(=O)O)c1 + [H]	4.956

**NC(=O)CC(=O)c1cccc(C(N)=O)c1**

bond	radicals formed	enthalpy of homolysis (eV)
C-C	[CH2]C(N)=O + NC(=O)c1cccc([C]=O)c1	3.618
C-C	N[C]=O + [CH2]C(=O)c1cccc(C(N)=O)c1	3.629
C-H	NC(=O)[CH]C(=O)c1cccc(C(N)=O)c1 + [H]	4.044
C-N	NC(=O)CC(=O)c1cccc([C]=O)c1 + [NH2]	4.357
C-C	NC(=O)C[C]=O + NC(=O)c1c[c]ccc1	4.385
C-C	NC(=O)CC(=O)c1c[c]ccc1 + N[C]=O	4.429
C-N	[NH2] + NC(=O)c1cccc(C(=O)C[C]=O)c1	4.458
C-H	NC(=O)CC(=O)c1[c]c(C(N)=O)ccc1 + [H]	4.766
N-H	[NH]C(=O)c1cccc(C(=O)CC(N)=O)c1 + [H]	4.887
C-H	NC(=O)CC(=O)c1c[c]cc(C(N)=O)c1 + [H]	4.899
C-H	NC(=O)CC(=O)c1cc[c]c(C(N)=O)c1 + [H]	4.918
C-H	NC(=O)CC(=O)c1[c]ccc(C(N)=O)c1 + [H]	4.943
N-H	[NH]C(=O)CC(=O)c1cccc(C(N)=O)c1 + [H]	5.017

**NC(=O)CC(=O)c1cccc(F)c1**

bond	radicals formed	enthalpy of homolysis (eV)
C-C	[CH2]C(N)=O + O=[C]c1cccc(F)c1	3.552
C-C	N[C]=O + [CH2]C(=O)c1cccc(F)c1	3.569
C-H	NC(=O)[CH]C(=O)c1cccc(F)c1 + [H]	3.973
C-C	NC(=O)C[C]=O + Fc1c[c]ccc1	4.295
C-N	[NH2] + O=[C]CC(=O)c1cccc(F)c1	4.399
C-H	NC(=O)CC(=O)c1[c]ccc(F)c1 + [H]	4.908
C-H	NC(=O)CC(=O)c1c[c]cc(F)c1 + [H]	4.920
C-H	NC(=O)CC(=O)c1[c]c(F)ccc1 + [H]	4.989
N-H	[NH]C(=O)CC(=O)c1cccc(F)c1 + [H]	4.994
C-H	NC(=O)CC(=O)c1cc[c]c(F)c1 + [H]	5.002
C-F	NC(=O)CC(=O)c1c[c]ccc1 + [F]	5.471

**NC(=O)CC(=O)c1cccc(O)c1**

bond	radicals formed	enthalpy of homolysis (eV)
C-C	[CH2]C(N)=O + O=[C]c1cccc(O)c1	3.546
C-C	N[C]=O + [CH2]C(=O)c1cccc(O)c1	3.566
O-H	NC(=O)CC(=O)c1cccc([O])c1 + [H]	3.892
C-H	NC(=O)[CH]C(=O)c1cccc(O)c1 + [H]	3.954
C-C	NC(=O)C[C]=O + Oc1c[c]ccc1	4.321
C-N	[NH2] + O=[C]CC(=O)c1cccc(O)c1	4.388
C-O	NC(=O)CC(=O)c1c[c]ccc1 + [OH]	4.852
C-H	NC(=O)CC(=O)c1c[c]cc(O)c1 + [H]	4.892
C-H	NC(=O)CC(=O)c1[c]ccc(O)c1 + [H]	4.900
C-H	NC(=O)CC(=O)c1[c]c(O)ccc1 + [H]	4.913
N-H	[NH]C(=O)CC(=O)c1cccc(O)c1 + [H]	4.935
C-H	NC(=O)CC(=O)c1cc[c]c(O)c1 + [H]	4.956

**NC(=O)CC(=O)c1ccccc1**

bond	radicals formed	enthalpy of homolysis (eV)
C-C	[CH2]C(N)=O + O=[C]c1ccccc1	3.535
C-C	N[C]=O + [CH2]C(=O)c1ccccc1	3.578
C-H	NC(=O)[CH]C(=O)c1ccccc1 + [H]	3.958
C-C	NC(=O)C[C]=O + [c]1ccccc1	4.306
C-N	[NH2] + O=[C]CC(=O)c1ccccc1	4.394
C-H	NC(=O)CC(=O)c1[c]cccc1 + [H]	4.855
C-H	NC(=O)CC(=O)c1cc[c]cc1 + [H]	4.891
C-H	NC(=O)CC(=O)c1c[c]ccc1 + [H]	4.892
N-H	[NH]C(=O)CC(=O)c1ccccc1 + [H]	4.941

**NC(=O)c1cccc(C(=O)CC(F)(F)F)c1**

bond	radicals formed	enthalpy of homolysis (eV)
C-C	NC(=O)c1cccc([C]=O)c1 + [CH2]C(F)(F)F	3.622
C-C	[CH2]C(=O)c1cccc(C(N)=O)c1 + F[C](F)F	3.962
C-C	NC(=O)c1c[c]ccc1 + O=[C]CC(F)(F)F	4.267
C-H	NC(=O)c1cccc(C(=O)[CH]C(F)(F)F)c1 + [H]	4.267
C-N	[NH2] + O=[C]c1cccc(C(=O)CC(F)(F)F)c1	4.292
C-C	N[C]=O + O=C(CC(F)(F)F)c1c[c]ccc1	4.369
C-H	NC(=O)c1[c]c(C(=O)CC(F)(F)F)ccc1 + [H]	4.794
N-H	[NH]C(=O)c1cccc(C(=O)CC(F)(F)F)c1 + [H]	4.809
C-H	NC(=O)c1[c]ccc(C(=O)CC(F)(F)F)c1 + [H]	4.819
C-H	NC(=O)c1cc[c]c(C(=O)CC(F)(F)F)c1 + [H]	4.855
C-H	NC(=O)c1c[c]cc(C(=O)CC(F)(F)F)c1 + [H]	4.910
C-F	NC(=O)c1cccc(C(=O)C[C](F)F)c1 + [F]	5.489